**Bond lengths and angles (computed, gas phase, atoms numbered as in the SMILES, hydrogens last)**

N#Cc1ccc([C@@H](C=O)C[N+](=O)[O-])cc1

| bond | length (Å) |
| --- | --- |
| N1#C2 | 1.158 |
| C2-C3 | 1.435 |
| C3:C4 | 1.395 |
| C4:C5 | 1.388 |
| C5:C6 | 1.393 |
| C6-C7 | 1.511 |
| C7-C8 | 1.513 |
| C8=O9 | 1.206 |
| C7-C10 | 1.520 |
| C10-N11 | 1.494 |
| N11=O12 | 1.218 |
| N11-O13 | 1.223 |
| C6:C14 | 1.397 |
| C14:C15 | 1.386 |
| C15:C3 | 1.396 |

| angle | value (degrees) |
| --- | --- |
| N1-C2-C3 | 179.9 |
| C2-C3-C4 | 119.8 |
| C2-C3-C15 | 119.9 |
| C4-C3-C15 | 120.3 |
| C3-C4-C5 | 119.6 |
| C4-C5-C6 | 120.5 |
| C5-C6-C7 | 120.5 |
| C5-C6-C14 | 119.4 |
| C7-C6-C14 | 120.0 |
| C6-C7-C8 | 110.2 |
| C6-C7-C10 | 112.4 |
| C8-C7-C10 | 109.7 |
| C7-C8-O9 | 123.7 |
| C7-C10-N11 | 109.5 |

N#Cc1ccc([C@@H](C=O)Cc2cccs2)cc1

| bond | length (Å) |
| --- | --- |
| N1#C2 | 1.158 |
| C2-C3 | 1.435 |
| C3:C4 | 1.396 |
| C4:C5 | 1.387 |
| C5:C6 | 1.394 |
| C6-C7 | 1.510 |
| C7-C8 | 1.513 |
| C8=O9 | 1.206 |
| C7-C10 | 1.536 |
| C10-C11 | 1.494 |
| C11:C12 | 1.367 |
| C12:C13 | 1.423 |
| C13:C14 | 1.364 |
| C14:S15 | 1.714 |
| C6:C16 | 1.396 |
| C16:C17 | 1.387 |
| C17:C3 | 1.396 |
| S15:C11 | 1.723 |

| angle | value (degrees) |
| --- | --- |
| N1-C2-C3 | 179.9 |
| C2-C3-C4 | 120.0 |
| C2-C3-C17 | 119.8 |
| C4-C3-C17 | 120.2 |
| C3-C4-C5 | 119.6 |
| C4-C5-C6 | 120.7 |
| C5-C6-C7 | 120.7 |
| C5-C6-C16 | 119.2 |
| C7-C6-C16 | 120.1 |
| C6-C7-C8 | 109.6 |
| C6-C7-C10 | 111.7 |
| C8-C7-C10 | 111.6 |
| C7-C8-O9 | 124.1 |
| C7-C10-C11 | 111.9 |

N#Cc1ccc(C[C@@H](F)C=O)cc1

| bond | length (Å) |
| --- | --- |
| N1#C2 | 1.158 |
| C2-C3 | 1.434 |
| C3:C4 | 1.396 |
| C4:C5 | 1.386 |
| C5:C6 | 1.395 |
| C6-C7 | 1.505 |
| C7-C8 | 1.520 |
| C8-F9 | 1.386 |
| C8-C10 | 1.516 |
| C10=O11 | 1.204 |
| C6:C12 | 1.395 |
| C12:C13 | 1.387 |
| C13:C3 | 1.395 |

| angle | value (degrees) |
| --- | --- |
| N1-C2-C3 | 179.9 |
| C2-C3-C4 | 119.9 |
| C2-C3-C13 | 119.9 |
| C4-C3-C13 | 120.2 |
| C3-C4-C5 | 119.6 |
| C4-C5-C6 | 120.8 |
| C5-C6-C7 | 120.5 |
| C5-C6-C12 | 119.0 |
| C7-C6-C12 | 120.5 |
| C6-C7-C8 | 113.1 |
| C7-C8-F9 | 110.4 |
| C7-C8-C10 | 112.7 |
| F9-C8-C10 | 107.9 |
| C8-C10-O11 | 122.2 |

NC(=O)[C@@H](C=O)C[C@@H]1CO1

| bond | length (Å) |
| --- | --- |
| N1-C2 | 1.349 |
| C2=O3 | 1.219 |
| C2-C4 | 1.529 |
| C4-C5 | 1.518 |
| C5=O6 | 1.207 |
| C4-C7 | 1.527 |
| C7-C8 | 1.504 |
| C8-C9 | 1.460 |
| C9-O10 | 1.433 |
| O10-C8 | 1.444 |

| angle | value (degrees) |
| --- | --- |
| N1-C2-O3 | 123.4 |
| N1-C2-C4 | 117.8 |
| O3-C2-C4 | 118.8 |
| C2-C4-C5 | 108.2 |
| C2-C4-C7 | 120.1 |
| C5-C4-C7 | 112.6 |
| C4-C5-O6 | 123.0 |
| C4-C7-C8 | 116.3 |
| C7-C8-C9 | 120.1 |
| C7-C8-O10 | 116.5 |
| C9-C8-O10 | 59.1 |
| C8-C9-O10 | 59.9 |
| C9-O10-C8 | 61.0 |

NC(=O)[C@@H](C=O)C[C@H]1CO1

| bond | length (Å) |
| --- | --- |
| N1-C2 | 1.349 |
| C2=O3 | 1.218 |
| C2-C4 | 1.532 |
| C4-C5 | 1.519 |
| C5=O6 | 1.209 |
| C4-C7 | 1.529 |
| C7-C8 | 1.501 |
| C8-C9 | 1.459 |
| C9-O10 | 1.432 |
| O10-C8 | 1.439 |

| angle | value (degrees) |
| --- | --- |
| N1-C2-O3 | 123.5 |
| N1-C2-C4 | 116.2 |
| O3-C2-C4 | 120.1 |
| C2-C4-C5 | 117.3 |
| C2-C4-C7 | 111.1 |
| C5-C4-C7 | 111.1 |
| C4-C5-O6 | 125.7 |
| C4-C7-C8 | 111.7 |
| C7-C8-C9 | 121.5 |
| C7-C8-O10 | 114.6 |
| C9-C8-O10 | 59.2 |
| C8-C9-O10 | 59.7 |
| C9-O10-C8 | 61.1 |

NC(=O)[C@@H](C=O)CCCl

| bond | length (Å) |
| --- | --- |
| N1-C2 | 1.345 |
| C2=O3 | 1.219 |
| C2-C4 | 1.532 |
| C4-C5 | 1.517 |
| C5=O6 | 1.209 |
| C4-C7 | 1.530 |
| C7-C8 | 1.514 |
| C8-Cl9 | 1.794 |

| angle | value (degrees) |
| --- | --- |
| N1-C2-O3 | 123.5 |
| N1-C2-C4 | 116.8 |
| O3-C2-C4 | 119.6 |
| C2-C4-C5 | 118.3 |
| C2-C4-C7 | 111.1 |
| C5-C4-C7 | 112.3 |
| C4-C5-O6 | 126.1 |
| C4-C7-C8 | 114.6 |
| C7-C8-Cl9 | 111.5 |